Calculated conformers (isolated molecules, atoms numbered as in the SMILES, hydrogens last, ±0.1 kcal/mol)

C[C@@H]1CCc2c1cccc2C(C)(C)C[Si](C)(C)C

| conformer | shape | relative energy (kcal/mol) |
| --- | --- | --- |
| 1 | C9-C10-C11-C12 -10°; C10-C11-C14-Si15 -46°; C11-C14-Si15-C16 72° | 0.00 |
| 2 | C9-C10-C11-C12 127°; C10-C11-C14-Si15 46°; C11-C14-Si15-C16 -73° | 0.48 |
| 3 | C9-C10-C11-C12 110°; C10-C11-C14-Si15 58°; C11-C14-Si15-C16 -49° | 0.64 |
| 4 | C9-C10-C11-C12 9°; C10-C11-C14-Si15 -59°; C11-C14-Si15-C16 165° | 0.95 |

C[C@@H]1CCc2c[nH]cc2[C@@H]1[C@@H](C)NN

| conformer | shape | relative energy (kcal/mol) |
| --- | --- | --- |
| 1 | C9-C10-C11-C12 -54°; C10-C11-N13-N14 75°; C11-N13-N14-H32 29° | 0.00 |
| 2 | C9-C10-C11-C12 179°; C10-C11-N13-N14 158°; C11-N13-N14-H32 -87° | 0.09 |
| 3 | C9-C10-C11-C12 75°; C10-C11-N13-N14 -57°; C11-N13-N14-H32 30° | 1.53 |
| 4 | C9-C10-C11-C12 76°; C10-C11-N13-N14 172°; C11-N13-N14-H32 31° | 1.93 |
| 5 | C9-C10-C11-C12 63°; C10-C11-N13-N14 -71°; C11-N13-N14-H32 86° | 2.05 |